## Conformers (calculated, gas phase, atoms numbered as in the SMILES, hydrogens last, ±0.004 eV)

### FC(F)(F)/C=C\C=N/c1cccs1

| conformer | shape | ΔE (eV) |
| --- | --- | --- |
| 1 | F1-C2-C5-C6 -169°; C5-C6-C7-N8 167°; C7-N8-C9-C10 -45° | 0.000 |
| 2 | F1-C2-C5-C6 -72°; C5-C6-C7-N8 -165°; C7-N8-C9-C10 -159° | 0.011 |

### FC(F)(F)/N=C/C=C\Br

| conformer | shape | ΔE (eV) |
| --- | --- | --- |
| 1 | F1-C2-N5-C6 179°; N5-C6-C7-C8 -180° | 0.000 |
| 2 | F1-C2-N5-C6 -119°; N5-C6-C7-C8 4° | 0.149 |

### FC(F)(F)/N=C\C=C\Br

| conformer | shape | ΔE (eV) |
| --- | --- | --- |
| 1 | F1-C2-N5-C6 -60°; N5-C6-C7-C8 -180° | 0.000 |
| 2 | F1-C2-N5-C6 -80°; N5-C6-C7-C8 40° | 0.226 |

### FC(F)(F)/N=C/C=C/c1ccncc1

| conformer | shape | ΔE (eV) |
| --- | --- | --- |
| 1 | F1-C2-N5-C6 0°; N5-C6-C7-C8 180°; C7-C8-C9-C10 -3° | 0.000 |
| 2 | F1-C2-N5-C6 -123°; N5-C6-C7-C8 1°; C7-C8-C9-C10 -174° | 0.102 |

### FC(F)(F)O/C=C/C=N\C1CCC1

| conformer | shape | ΔE (eV) |
| --- | --- | --- |
| 1 | F1-C2-O5-C6 180°; C2-O5-C6-C7 179°; C6-C7-C8-N9 180°; C8-N9-C10-C11 -80° | 0.000 |
| 2 | F1-C2-O5-C6 -60°; C2-O5-C6-C7 -1°; C6-C7-C8-N9 180°; C8-N9-C10-C11 -80° | 0.038 |
| 3 | F1-C2-O5-C6 180°; C2-O5-C6-C7 -179°; C6-C7-C8-N9 179°; C8-N9-C10-C11 88° | 0.054 |
| 4 | F1-C2-O5-C6 -60°; C2-O5-C6-C7 0°; C6-C7-C8-N9 -180°; C8-N9-C10-C11 86° | 0.094 |

### FC(F)(F)O/C=C\C=N/C1CCC1

| conformer | shape | ΔE (eV) |
| --- | --- | --- |
| 1 | F1-C2-O5-C6 180°; C2-O5-C6-C7 180°; C6-C7-C8-N9 179°; C8-N9-C10-C11 178° | 0.000 |
| 2 | F1-C2-O5-C6 180°; C2-O5-C6-C7 180°; C6-C7-C8-N9 178°; C8-N9-C10-C11 -117° | 0.048 |
| 3 | F1-C2-O5-C6 179°; C2-O5-C6-C7 -179°; C6-C7-C8-N9 180°; C8-N9-C10-C11 178° | 0.053 |